Conformers of N#CCCc1ccc(Cl)cc1, calculated (isolated molecules, atoms numbered as in the SMILES, hydrogens last, ±0.1 kcal/mol)

conformer: shape | relative energy (kcal/mol)
- 1: C2-C3-C4-C5 -65°; C3-C4-C5-C6 -89° | 0.00
- 2: C2-C3-C4-C5 -180°; C3-C4-C5-C6 -88° | 0.12